Computed conformers (gas phase, atoms numbered as in the SMILES, hydrogens last, from a machine-learned potential, ±0.1 kcal/mol)

**F[C@H]1NCC[C@H]2CCCC[C@H]21**

| conformer | shape | energy above the lowest (kcal/mol) |
| --- | --- | --- |
| 1 | F1 on C2 equatorial; C7 on C6 equatorial; C10 on C11 axial; C5 on C6 axial; C2 on C11 equatorial | 0.00 |
| 2 | differs in other angles | 2.68 |
| 3 | differs in other angles | 5.75 |
| 4 | differs in other angles | 6.53 |
| 5 | differs in other angles | 6.93 |

**F[C@H]1NCC[C@@H]2CCCC[C@@H]21**

| conformer | shape | energy above the lowest (kcal/mol) |
| --- | --- | --- |
| 1 | differs in other angles | 0.00 |
| 2 | differs in other angles | 0.08 |
| 3 | F1 on C2 equatorial; C7 on C6 axial; C10 on C11 equatorial; C5 on C6 equatorial; C2 on C11 axial | 0.25 |
| 4 | differs in other angles | 2.06 |
| 5 | differs in other angles | 3.60 |

**F[C@H]1OC[C@]2(SCC3CC3)CCCO[C@H]12**

| conformer | shape | energy above the lowest (kcal/mol) |
| --- | --- | --- |
| 1 | C4-C5-S6-C7 -78°; C5-S6-C7-C8 61°; S6-C7-C8-C9 140° | 0.00 |
| 2 | C4-C5-S6-C7 -60°; C5-S6-C7-C8 176°; S6-C7-C8-C9 152° | 0.06 |
| 3 | C4-C5-S6-C7 22°; C5-S6-C7-C8 176°; S6-C7-C8-C9 150°; C4 on C5 axial; S6 on C5 equatorial; C2 on C15 equatorial | 0.44 |
| 4 | C4-C5-S6-C7 -57°; C5-S6-C7-C8 -174°; S6-C7-C8-C9 -82°; C4 on C5 equatorial; S6 on C5 axial; C2 on C15 axial | 0.61 |
| 5 | C4-C5-S6-C7 158°; C5-S6-C7-C8 170°; S6-C7-C8-C9 -84°; C4 on C5 axial; S6 on C5 equatorial; C2 on C15 equatorial | 0.82 |

**F[C@H]1OC[C@@]2(SCC3CC3)CCCO[C@H]12**

| conformer | shape | energy above the lowest (kcal/mol) |
| --- | --- | --- |
| 1 | C4-C5-S6-C7 45°; C5-S6-C7-C8 59°; S6-C7-C8-C9 142°; C4 on C5 equatorial; S6 on C5 axial; C2 on C15 equatorial | 0.00 |
| 2 | C4-C5-S6-C7 55°; C5-S6-C7-C8 167°; S6-C7-C8-C9 -153°; C4 on C5 equatorial; S6 on C5 axial; C2 on C15 equatorial | 0.34 |
| 3 | C4-C5-S6-C7 75°; C5-S6-C7-C8 -162°; S6-C7-C8-C9 -148°; C4 on C5 equatorial; S6 on C5 axial; C2 on C15 equatorial | 0.38 |
| 4 | C4-C5-S6-C7 82°; C5-S6-C7-C8 -67°; S6-C7-C8-C9 171°; C4 on C5 equatorial; S6 on C5 axial; C2 on C15 equatorial | 0.70 |
| 5 | C4-C5-S6-C7 -34°; C5-S6-C7-C8 169°; S6-C7-C8-C9 81°; C4 on C5 equatorial; S6 on C5 axial; C2 on C15 equatorial | 1.53 |

**F[C@H]1OCC[C@H]1/N=C/c1nnnn1C(F)(F)F**

| conformer | shape | energy above the lowest (kcal/mol) |
| --- | --- | --- |
| 1 | C5-C6-N7-C8 -120°; N7-C8-C9-N10 -177°; N12-N13-C14-F15 -122° | 0.00 |
| 2 | C5-C6-N7-C8 -10°; N7-C8-C9-N10 177°; N12-N13-C14-F15 3° | 0.16 |
| 3 | C5-C6-N7-C8 -137°; N7-C8-C9-N10 -173°; N12-N13-C14-F15 -4° | 1.34 |
| 4 | C5-C6-N7-C8 87°; N7-C8-C9-N10 178°; N12-N13-C14-F15 1° | 4.49 |

**F[C@H]1OCC[C@@H]1/N=C\c1nnnn1C(F)(F)F**

| conformer | shape | energy above the lowest (kcal/mol) |
| --- | --- | --- |
| 1 | C5-C6-N7-C8 93°; N7-C8-C9-N10 -19°; N12-N13-C14-F15 128° | 0.00 |
| 2 | C5-C6-N7-C8 92°; N7-C8-C9-N10 -21°; N12-N13-C14-F15 4° | 0.22 |
| 3 | C5-C6-N7-C8 158°; N7-C8-C9-N10 22°; N12-N13-C14-F15 -131° | 0.69 |